**Conformers (computed, gas phase, atoms numbered as in the SMILES, hydrogens last, ±0.004 eV)**

C=C/C=C/C(N)=O

| conformer | shape | energy above the lowest (eV) |
| --- | --- | --- |
| 1 | C1-C2-C3-C4 -179°; C3-C4-C5-N6 -180°; C4-C5-N6-H13 -174° | 0.000 |
| 2 | C1-C2-C3-C4 178°; C3-C4-C5-N6 -22°; C4-C5-N6-H13 -172° | 0.059 |
| 3 | C1-C2-C3-C4 -32°; C3-C4-C5-N6 179°; C4-C5-N6-H13 -10° | 0.131 |
| 4 | C1-C2-C3-C4 -32°; C3-C4-C5-N6 20°; C4-C5-N6-H13 24° | 0.192 |

C=C/C=C\C(N)=O

| conformer | shape | energy above the lowest (eV) |
| --- | --- | --- |
| 1 | C1-C2-C3-C4 -179°; C3-C4-C5-N6 180°; C4-C5-N6-H13 177° | 0.000 |
| 2 | C1-C2-C3-C4 -177°; C3-C4-C5-N6 41°; C4-C5-N6-H13 169° | 0.082 |
| 3 | C1-C2-C3-C4 47°; C3-C4-C5-N6 33°; C4-C5-N6-H13 -19° | 0.221 |
| 4 | C1-C2-C3-C4 27°; C3-C4-C5-N6 154°; C4-C5-N6-H13 -18° | 0.246 |

C=C(C)/C(O)=C/C(=O)CC#CC

| conformer | shape | energy above the lowest (eV) |
| --- | --- | --- |
| 1 | C1-C2-C4-O5 1°; C2-C4-O5-H18 -180°; C4-C6-C7-O8 0°; C6-C7-C9-C10 -8°; hydrogen bond O5-H···O8 1.63 Å | 0.000 |
| 2 | C1-C2-C4-O5 1°; C2-C4-O5-H18 -180°; C4-C6-C7-O8 0°; C6-C7-C9-C10 -6°; hydrogen bond O5-H···O8 1.63 Å | 0.001 |
| 3 | C1-C2-C4-O5 0°; C2-C4-O5-H18 -180°; C4-C6-C7-O8 0°; C6-C7-C9-C10 -180°; hydrogen bond O5-H···O8 1.66 Å | 0.063 |
| 4 | C1-C2-C4-O5 -152°; C2-C4-O5-H18 -180°; C4-C6-C7-O8 0°; C6-C7-C9-C10 -10°; hydrogen bond O5-H···O8 1.61 Å | 0.069 |

C=C(C)/C(O)=C\C(=O)CC#CC

| conformer | shape | energy above the lowest (eV) |
| --- | --- | --- |
| 1 | C1-C2-C4-O5 -63°; C2-C4-O5-H18 1°; C4-C6-C7-O8 -2°; C6-C7-C9-C10 -48° | 0.000 |
| 2 | C1-C2-C4-O5 -64°; C2-C4-O5-H18 1°; C4-C6-C7-O8 -1°; C6-C7-C9-C10 -49° | 0.001 |
| 3 | C1-C2-C4-O5 -63°; C2-C4-O5-H18 1°; C4-C6-C7-O8 -2°; C6-C7-C9-C10 -50° | 0.001 |
| 4 | C1-C2-C4-O5 -62°; C2-C4-O5-H18 0°; C4-C6-C7-O8 -2°; C6-C7-C9-C10 -50° | 0.001 |
| 5 | C1-C2-C4-O5 65°; C2-C4-O5-H18 -2°; C4-C6-C7-O8 1°; C6-C7-C9-C10 -51° | 0.006 |

Cc1ccc(C/N=C\Br)cc1

| conformer | shape | energy above the lowest (eV) |
| --- | --- | --- |
| 1 | C4-C5-C6-N7 -76°; C5-C6-N7-C8 -103° | 0.000 |
| 2 | C4-C5-C6-N7 157°; C5-C6-N7-C8 -170° | 0.019 |

NCc1ccnc(C2CC2)c1

| conformer | shape | energy above the lowest (eV) |
| --- | --- | --- |
| 1 | H12-N1-C2-C3 176°; N1-C2-C3-C4 -38°; N6-C7-C8-C9 34° | 0.000 |
| 2 | H12-N1-C2-C3 -57°; N1-C2-C3-C4 -77°; N6-C7-C8-C9 -34° | 0.008 |
| 3 | H12-N1-C2-C3 68°; N1-C2-C3-C4 -154°; N6-C7-C8-C9 147° | 0.068 |
| 4 | H12-N1-C2-C3 68°; N1-C2-C3-C4 35°; N6-C7-C8-C9 147° | 0.078 |
| 5 | H12-N1-C2-C3 -59°; N1-C2-C3-C4 -89°; N6-C7-C8-C9 -117° | 0.171 |